Calculated bonds broken and formed (isolated molecules, 298.15 K, bond dissociation enthalpies in kcal/mol, machine-learned potential, ±0.5 kcal/mol):

ON=Cc1cn[nH]c1 + bromine (BrBr) -> Brc1cn[nH]c1 + ON=CBr; broken C-C in ON=Cc1cn[nH]c1 120.8, Br-Br in bromine (BrBr) 46.0; formed C-Br in Brc1cn[nH]c1 86.7, C-Br in ON=CBr 75.2; ΔH 166.8 - 161.9 = 4.9 kcal/mol

CCC(Cl)CC#N + methane (C) -> CCC#N + CCCCl; broken C-C in CCC(Cl)CC#N 81.0, C-H in methane (C) 104.7; formed C-C in CCC#N 83.7, C-H in CCCCl 97.7; ΔH 185.7 - 181.4 = 4.3 kcal/mol

COC(=N)CO + hydrogen peroxide (OO) -> N=C(O)CO + methyl hydroperoxide (COO); broken C-O in COC(=N)CO 98.4, O-O in hydrogen peroxide (OO) 50.1; formed C-O in N=C(O)CO 107.8, O-O in methyl hydroperoxide (COO) 44.1; ΔH 148.5 - 151.9 = -3.4 kcal/mol

CCCCC(=O)OC + methane (C) -> ethane (CC) + CCCC(=O)OC; broken C-C in CCCCC(=O)OC 89.9, C-H in methane (C) 104.7; formed C-C in ethane (CC) 90.0, C-H in CCCC(=O)OC 101.8; ΔH 194.6 - 191.8 = 2.8 kcal/mol

CC(=N)CCl + chloromethane (CCl) -> ethane (CC) + N=C(Cl)CCl; broken C-C in CC(=N)CCl 92.3, C-Cl in chloromethane (CCl) 83.6; formed C-C in ethane (CC) 90.0, C-Cl in N=C(Cl)CCl 86.6; ΔH 175.9 - 176.6 = -0.7 kcal/mol

O=CC1CCCSC1 + water (O) -> O=C(O)C1CCCSC1 + hydrogen ([H][H]); broken C-H in O=CC1CCCSC1 89.0, O-H in water (O) 118.6; formed C-O in O=C(O)C1CCCSC1 108.8, H-H in hydrogen ([H][H]) 104.1; ΔH 207.6 - 212.9 = -5.3 kcal/mol

CC(=O)OCP + water (O) -> acetic acid (CC(=O)O) + OCP; broken C-O in CC(=O)OCP 92.8, O-H in water (O) 118.6; formed C-O in acetic acid (CC(=O)O) 109.3, O-H in OCP 98.1; ΔH 211.4 - 207.4 = 4.0 kcal/mol